## Spiral of single atoms of C and F, C13F16, calculated

Start (Å):
F -0.37 0.83 0.00
F -1.23 -0.07 0.02
C -1.02 -1.32 0.12
F 0.17 -1.94 -0.09
F 1.32 -1.81 -0.04
F 2.41 -0.74 0.06
C 2.61 0.59 0.02
F 2.24 1.80 -0.03
F 1.29 2.60 -0.02
F 0.09 3.23 -0.04
F -1.32 3.03 0.08
F -2.39 2.40 0.04
C -3.32 1.54 -0.05
F -3.75 0.22 0.08
C -3.91 -0.99 -0.13
C -3.43 -2.34 0.03
F -2.54 -3.45 -0.04
C -1.45 -4.10 0.02
C -0.23 -4.51 -0.06
C 1.16 -4.50 -0.00
C 2.40 -4.00 -0.04
C 3.35 -3.34 -0.05
C 4.35 -2.32 -0.04
C 4.99 -1.22 -0.14
F 5.16 0.20 -0.04
C 5.12 1.51 0.05
F 4.68 2.87 0.07
F 3.76 3.92 -0.08
F 2.80 4.80 -0.03

Relaxed: C7F3, C2F3, CF2, C2F, 3 F2 (fluorine) and CF
Energy released: 76.9 eV, ±2%

Relaxed positions (Å):
F -0.68 2.23 0.15
F -1.35 -0.51 0.28
C -2.20 -1.34 -0.25
F -1.93 -1.34 -1.51
F 1.86 -0.41 -0.34
F 4.13 0.60 1.80
C 4.60 1.40 0.87
F 3.90 2.51 0.78
F 1.73 4.28 0.66
F 1.24 5.55 0.27
F -1.15 3.56 0.26
F -3.76 2.12 0.60
C -4.30 1.19 -0.07
F -5.21 -1.84 0.65
C -4.92 -3.02 0.28
C -4.21 -4.00 -0.11
F -2.19 -6.36 -0.08
C -1.33 -5.43 -0.11
C -0.50 -4.55 -0.13
C 0.43 -3.56 -0.17
C 1.26 -2.67 -0.20
C 2.24 -1.70 -0.25
C 3.61 -1.95 -0.23
C 4.79 -2.19 -0.21
F 6.04 -2.44 -0.16
C 5.64 1.11 0.13
F 6.20 1.82 -0.81
F 5.07 4.48 -1.32
F 3.96 5.33 -1.12

Heated to 2200 K, 1.5 ps at each temperature: C9F4, C2F3, CF2, 3 F2 (fluorine) and CF